**Computed isomers (gas phase, 298.15 K)**

C13H21N7 (±1.3 kJ/mol):

isomer: ΔH relative to the lowest isomer listed (kJ/mol)
CCN(c1nnn[nH]1)[C@]1(C#N)CCC[C@H]2CCCN[C@@H]21: 44.1
CCN(c1nnn[nH]1)[C@]1(C#N)CCC[C@H]2CCCN[C@H]21: 32.6
CCN(c1nnn[nH]1)[C@]1(C#N)CCC[C@@H]2CCCN[C@@H]21: 30.4
CCN(c1nnn[nH]1)[C@]1(C#N)CCC[C@@H]2CCCN[C@H]21: 0.0

C6H9NO2 (±0.8 kJ/mol):

NCC(=O)/C=C/CC=O: 0.4
NCC(=O)/C=C\CC=O: 0.0

C9H16OS (±0.9 kJ/mol):

C1CS[C@H]2CCOCC[C@@H]2C1: 0.2
C1CS[C@H]2CCOCC[C@H]2C1: 0.0

C9H11N3O2 (±3 kJ/mol):

CC(=O)Nc1cncc(NC(C)=O)c1: 12.5
CC(=O)Nc1ccncc1NC(C)=O: 0.0

C11H12FN5OS (±1.2 kJ/mol):

C[C@]1(C#N)C[C@H](NC(=O)Nc2ccncn2)S[C@H]1F: 12.4
C[C@]1(C#N)C[C@@H](NC(=O)Nc2ccncn2)S[C@H]1F: 9.2
C[C@]1(C#N)C[C@H](NC(=O)Nc2ccncn2)S[C@@H]1F: 8.1
C[C@]1(C#N)C[C@@H](NC(=O)Nc2ccncn2)S[C@@H]1F: 0.0

C14H18N2OS2 (±1.2 kJ/mol):

O=C(CS[C@H]1NCCS1)[C@@H]1CCNc2ccccc21: 3.4
O=C(CS[C@H]1NCCS1)[C@H]1CCNc2ccccc21: 0.0

C8H11F3N2O (±1 kJ/mol):

C#C[C@H](OC(F)(F)F)N(C)[C@H]1CCN1: 0.6
C#C[C@H](OC(F)(F)F)N(C)[C@@H]1CCN1: 0.0

C5H7Br (±0.7 kJ/mol):

C=C(C)/C=C\Br: 12.2
C=C(C)/C=C/Br: 0.0